# Enthalpies of homolysis (calculated, isolated molecules, 298.15 K, from a machine-learned potential, ±2 kJ/mol)

## NC(=O)c1cccc(OC[N+](=O)[O-])c1

bond	radicals formed	enthalpy of homolysis (kJ/mol)
C-N	[CH2]Oc1cccc(C(N)=O)c1 + O=[N+][O-]	241.2
C-O	NC(=O)c1cccc([O])c1 + [CH2][N+](=O)[O-]	277.1
C-H	NC(=O)c1cccc(O[CH][N+](=O)[O-])c1 + hydrogen atom ([H])	400.4
C-N	amino radical ([NH2]) + O=[C]c1cccc(OC[N+](=O)[O-])c1	413.9
C-C	N[C]=O + O=[N+]([O-])COc1c[c]ccc1	422.5
C-O	NC(=O)c1c[c]ccc1 + [O]C[N+](=O)[O-]	425.1
N-H	[NH]C(=O)c1cccc(OC[N+](=O)[O-])c1 + hydrogen atom ([H])	464.0
C-H	NC(=O)c1[c]c(OC[N+](=O)[O-])ccc1 + hydrogen atom ([H])	466.7
C-H	NC(=O)c1[c]ccc(OC[N+](=O)[O-])c1 + hydrogen atom ([H])	469.5
C-H	NC(=O)c1c[c]cc(OC[N+](=O)[O-])c1 + hydrogen atom ([H])	473.9
C-H	NC(=O)c1cc[c]c(OC[N+](=O)[O-])c1 + hydrogen atom ([H])	482.6

## CC(=O)c1cc2ccc([N+](=O)[O-])cc2o1

bond	radicals formed	enthalpy of homolysis (kJ/mol)
C-N	CC(=O)c1cc2cc[c]cc2o1 + O=[N+][O-]	306.2
C-C	methyl radical ([CH3]) + O=[C]c1cc2ccc([N+](=O)[O-])cc2o1	368.7
C-H	[CH2]C(=O)c1cc2ccc([N+](=O)[O-])cc2o1 + hydrogen atom ([H])	401.0
C-C	acetyl radical (C[C]=O) + O=[N+]([O-])c1ccc2c[c]oc2c1	440.8
C-H	CC(=O)c1cc2[c]cc([N+](=O)[O-])cc2o1 + hydrogen atom ([H])	479.1
C-H	CC(=O)c1cc2c[c]c([N+](=O)[O-])cc2o1 + hydrogen atom ([H])	485.4
C-H	CC(=O)c1cc2ccc([N+](=O)[O-])[c]c2o1 + hydrogen atom ([H])	494.1
C-H	CC(=O)c1[c]c2ccc([N+](=O)[O-])cc2o1 + hydrogen atom ([H])	509.6